Calculated reaction enthalpies from bond strengths (isolated molecules, 298.15 K, bond dissociation enthalpies in kcal/mol, ±0.6 kcal/mol):

COC(CC#N)=NCO + N -> NCO + COC(=N)CC#N; broken C-N in COC(CC#N)=NCO 81.4, N-H in N 107.2; formed C-N in NCO 88.1, N-H in COC(=N)CC#N 99.0; ΔH 188.6 - 187.1 = 1.5 kcal/mol

CC(=O)OCCCCCC(C)(C)C + OO -> CC(=O)OCCCCCO + CC(C)(C)O; broken C-C in CC(=O)OCCCCCC(C)(C)C 85.9, O-O in OO 50.1; formed C-O in CC(=O)OCCCCCO 96.2, C-O in CC(C)(C)O 96.1; ΔH 136.0 - 192.3 = -56.3 kcal/mol

CC(=O)Nc1cc([N+](=O)[O-])ccc1O + [H][H] -> CC=O + Nc1cc([N+](=O)[O-])ccc1O; broken C-N in CC(=O)Nc1cc([N+](=O)[O-])ccc1O 80.7, H-H in [H][H] 104.1; formed C-H in CC=O 89.1, N-H in Nc1cc([N+](=O)[O-])ccc1O 85.9; ΔH 184.8 - 175.0 = 9.8 kcal/mol